**Acidities of CC(=O)C1CCCC1C(C)(C)C (computed, gas phase, 298.15 K, machine-learned potential, ±0.5 kcal/mol)**

| ion formed | atom | deprotonation enthalpy (kcal/mol) |
| --- | --- | --- |
| [CH2-]C(=O)C1CCCC1C(C)(C)C | C | 364.8 |
| CC(=O)[C-]1CCCC1C(C)(C)C | C | 365.1 |